Effects of one substituent (computed, gas phase, 298.15 K, from a machine-learned potential, ±0.5 kcal/mol)

**Addition of methanol to the carbonyl group with CO**

{"substituent": "silyl", "molecule": "CCC([SiH3])CC=O", "product": "CCC([SiH3])CC(O)OC", "reaction_enthalpy_kcal_per_mol": -11.4}
{"substituent": "carbamoyl", "molecule": "CCC(CC=O)C(N)=O", "product": "CCC(CC(O)OC)C(N)=O", "reaction_enthalpy_kcal_per_mol": -11.5}
{"substituent": "trifluoromethyl", "molecule": "CCC(CC=O)C(F)(F)F", "product": "CCC(CC(O)OC)C(F)(F)F", "reaction_enthalpy_kcal_per_mol": -11.7}
{"substituent": "2-furyl", "molecule": "CCC(CC=O)c1ccco1", "product": "CCC(CC(O)OC)c1ccco1", "reaction_enthalpy_kcal_per_mol": -11.1}
{"substituent": "H", "molecule": "CCCCC=O", "product": "CCCCC(O)OC", "reaction_enthalpy_kcal_per_mol": -11.7}
{"substituent": "bromo", "molecule": "CCC(Br)CC=O", "product": "CCC(Br)CC(O)OC", "reaction_enthalpy_kcal_per_mol": -12.4}
{"substituent": "isopropyl", "molecule": "CCC(CC=O)C(C)C", "product": "CCC(CC(O)OC)C(C)C", "reaction_enthalpy_kcal_per_mol": -10.6}

**Bond dissociation enthalpy**

{"substituent": "nitro", "molecule": "Nc1ncc([N+](=O)[O-])cn1", "product": "Nc1n[c]c([N+](=O)[O-])cn1 + [H]", "bond_dissociation_enthalpy_kcal_per_mol": 108.8}
{"substituent": "methoxy", "molecule": "COc1cnc(N)nc1", "product": "COc1[c]nc(N)nc1 + [H]", "bond_dissociation_enthalpy_kcal_per_mol": 105.2}
{"substituent": "carboxy", "molecule": "Nc1ncc(C(=O)O)cn1", "product": "Nc1n[c]c(C(=O)O)cn1 + [H]", "bond_dissociation_enthalpy_kcal_per_mol": 107.6}
{"substituent": "methylsulfonyl", "molecule": "CS(=O)(=O)c1cnc(N)nc1", "product": "CS(=O)(=O)c1[c]nc(N)nc1 + [H]", "bond_dissociation_enthalpy_kcal_per_mol": 107.8}
{"substituent": "mercapto", "molecule": "Nc1ncc(S)cn1", "product": "Nc1n[c]c(S)cn1 + [H]", "bond_dissociation_enthalpy_kcal_per_mol": 107.4}
{"substituent": "acetyl", "molecule": "CC(=O)c1cnc(N)nc1", "product": "CC(=O)c1[c]nc(N)nc1 + [H]", "bond_dissociation_enthalpy_kcal_per_mol": 105.4}
{"substituent": "fluoro", "molecule": "Nc1ncc(F)cn1", "product": "Nc1n[c]c(F)cn1 + [H]", "bond_dissociation_enthalpy_kcal_per_mol": 107.4}
{"substituent": "tert-butyl", "molecule": "CC(C)(C)c1cnc(N)nc1", "product": "CC(C)(C)c1[c]nc(N)nc1 + [H]", "bond_dissociation_enthalpy_kcal_per_mol": 104.8}

**Proton affinity**

{"substituent": "isopropyl", "molecule": "CC(=O)CC(=O)CC(C)C", "product": "CC(=O)CC(=[OH+])CC(C)C", "proton_affinity_kcal_per_mol": 210.0}
{"substituent": "carboxy", "molecule": "CC(=O)CC(=O)CC(=O)O", "product": "CC(=O)CC(=[OH+])CC(=O)O", "proton_affinity_kcal_per_mol": 204.5}
{"substituent": "tert-butyl", "molecule": "CC(=O)CC(=O)CC(C)(C)C", "product": "CC(=O)CC(=[OH+])CC(C)(C)C", "proton_affinity_kcal_per_mol": 211.2}
{"substituent": "phenyl", "molecule": "CC(=O)CC(=O)Cc1ccccc1", "product": "CC(=O)CC(=[OH+])Cc1ccccc1", "proton_affinity_kcal_per_mol": 211.0}
{"substituent": "dimethylphosphino", "molecule": "CC(=O)CC(=O)CP(C)C", "product": "CC(=O)CC(=[OH+])CP(C)C", "proton_affinity_kcal_per_mol": 213.9}
{"substituent": "hydroxymethyl", "molecule": "CC(=O)CC(=O)CCO", "product": "CC(=O)CC(=[OH+])CCO", "proton_affinity_kcal_per_mol": 210.4}
{"substituent": "mercapto", "molecule": "CC(=O)CC(=O)CS", "product": "CC(=O)CC(=[OH+])CS", "proton_affinity_kcal_per_mol": 206.5}
{"substituent": "phosphono", "molecule": "CC(=O)CC(=O)CP(=O)(O)O", "product": "CC(=O)CC(=[OH+])CP(=O)(O)O", "proton_affinity_kcal_per_mol": 205.3}